## Calculated heats of reaction (isolated molecules, 298.15 K, machine-learned potential, ±5 kJ/mol)

| reaction | type | heat of reaction (kJ/mol) | Gibbs energy of reaction (kJ/mol) |
| --- | --- | --- | --- |
| CN(C)C1CCCC(Cc2ncco2)C1Cc1cnno1 + ClCl -> CN(C)C1C(Cl)CCC(Cc2ncco2)C1Cc1cnno1 + Cl | chlorination of a saturated carbon | -135 | -131 |
| CN(C)C1CCCC(Cc2ncco2)C1Cc1cnno1 + ClCl -> CN(C)C1CCCC(Cc2ncc(Cl)o2)C1Cc1cnno1 + Cl | chlorination of the aromatic ring | -108 | -105 |
| CN(C)C1CCCCC(Oc2cccnc2)C1 + O[N+](=O)[O-] -> CN(C)C1CCCCC(Oc2cnccc2[N+](=O)[O-])C1 + O | nitration of the aromatic ring with nitric acid | -105 | -97 |
| CN(C)C1CCCCC(Oc2cccnc2)C1 + O[N+](=O)[O-] -> CN(C)C1CCCCC(Oc2ccc([N+](=O)[O-])nc2)C1 + O | nitration of the aromatic ring with nitric acid | -132 | -123 |